Computed geometry (isolated molecules, Å, at the energy minimum)

**C#C/C=C/C=C/C=C/[S@](C)=O, C9H10OS**

21
C9H10OS
H 1.08 -2.64 0.73
C -0.39 -1.05 0.71
C 0.18 -2.28 1.20
S -0.83 3.03 -2.39
H -1.37 1.23 -0.35
C 0.05 1.60 -1.82
C 0.19 -4.19 2.71
C -0.36 -2.98 2.22
H 1.37 3.96 -2.57
H 1.03 -6.14 3.51
C 0.64 -5.23 3.14
H 1.04 -0.70 -0.79
H 0.66 4.18 -0.94
C -0.45 0.87 -0.81
H -1.26 -2.62 2.70
O -1.93 3.27 -1.43
H 0.10 5.19 -2.31
C 0.47 4.21 -2.01
C 0.14 -0.35 -0.32
H -1.30 -0.69 1.18
H 0.94 1.32 -2.38

Rotational constants (GHz): 4.930, 0.230, 0.225

**C#C/C=C/C=C\C=C\[S@](C)=O, C9H10OS**

21
C9H10OS
C 1.57 -0.25 0.17
H -0.77 3.65 -3.53
C -1.61 -2.59 3.12
H -3.66 -3.31 3.75
C 0.64 0.21 -0.83
H -0.42 -0.03 -0.74
H 0.51 -2.41 3.39
H -0.33 3.40 -1.81
C -2.70 -2.98 3.46
H -0.91 -1.17 0.99
H 2.05 -1.27 1.94
C -0.07 3.18 -2.84
H 2.02 1.23 -2.11
C 1.00 0.95 -1.89
C -0.08 -1.42 1.62
C 1.25 -0.98 1.26
H 2.61 0.01 0.02
S -0.22 1.40 -3.09
O -1.54 1.01 -2.54
C -0.31 -2.14 2.74
H 0.95 3.49 -3.07

Rotational constants (GHz): 1.953, 0.322, 0.286

**C#C/C=C/C=C/C=C/[SiH3], C8H10Si**

19
C8H10Si
H 4.30 1.56 -0.85
H 4.99 -0.41 -2.05
C 2.76 -0.63 -0.45
H 1.73 1.21 -0.37
C -0.76 0.37 0.11
C 0.34 -0.40 -0.04
Si 4.43 0.09 -0.78
H 0.24 -1.48 0.04
H -3.06 1.71 0.44
C 1.66 0.13 -0.30
H -6.55 -0.68 1.18
C -2.07 -0.15 0.37
H -2.18 -1.23 0.45
C -5.57 -0.30 0.99
H 2.64 -1.71 -0.37
H -0.66 1.45 0.03
C -3.16 0.63 0.52
C -4.46 0.12 0.77
H 5.38 -0.27 0.30

Rotational constants (GHz): 14.753, 0.305, 0.300

**C#C/C=C/C=C\C=C\[SiH3], C8H10Si**

19
C8H10Si
H -0.34 -0.88 -1.05
H 0.90 1.91 2.71
C 0.86 0.85 2.44
C -0.60 0.01 -1.62
H 0.07 2.58 0.57
H -1.50 -3.42 -4.53
H 0.36 -0.49 0.91
C -1.37 -2.48 -4.06
C -1.05 -0.15 -2.88
H 0.55 -0.36 4.89
H -1.32 0.73 -3.47
C 0.01 1.55 0.24
C 0.42 0.55 1.21
C -1.22 -1.41 -3.50
H 1.22 -1.76 3.05
Si 1.38 -0.43 3.67
C -0.44 1.31 -1.01
H -0.72 2.15 -1.63
H 2.79 -0.24 4.07

Rotational constants (GHz): 3.009, 0.414, 0.365

**C#C/C=C/C=C/C=C\c1ccc(Cl)cc1, C14H11Cl**

26
C14H11Cl
H -0.36 -2.60 2.69
C 0.27 -1.73 2.76
C 0.83 -1.16 1.62
C -2.04 0.56 -3.87
H 2.28 1.24 -1.46
C -4.55 0.10 -4.54
H 1.61 0.33 5.10
H 2.60 1.33 3.06
H -1.38 0.88 -4.67
C 1.39 -0.08 4.12
Cl -0.15 -1.88 5.42
C 1.68 0.79 -0.68
C 1.66 -0.04 1.71
C 0.55 -1.18 4.00
H -2.23 0.09 -1.83
H 3.28 0.94 0.65
H -0.38 0.20 -0.24
C 1.95 0.47 2.97
H 0.64 -1.62 0.66
C -1.56 0.41 -2.62
C 0.30 0.51 -1.02
H 0.48 0.98 -3.07
H -5.55 -0.09 -4.81
C -3.40 0.31 -4.22
C 2.26 0.58 0.52
C -0.18 0.66 -2.27

Rotational constants (GHz): 0.938, 0.173, 0.149